Geometry (computed, gas phase, Å, at the energy minimum)

27
C8H11N5O3
O -2.6792 1.0591 0.5732
C 1.4511 2.1902 -0.6432
N 2.4238 2.2147 0.2869
C -0.2580 -1.1624 -0.6858
N 2.4303 4.1683 -0.5626
H 0.2171 -2.3809 2.1173
C -1.5153 -1.2985 1.3786
N -2.2090 0.4291 -0.3520
H 1.1630 -2.6719 -0.0283
H -0.2931 -1.1874 -1.7732
H -0.0519 1.1861 -1.6203
C 1.4592 3.4499 -1.1882
C -1.6570 -0.9397 -0.0889
H -1.0698 -3.4319 1.5472
N 3.0131 3.4238 0.3294
H -1.0774 -0.4556 1.9101
N 0.6691 1.0767 -0.9243
H 2.6851 1.4566 0.8958
C -0.5453 -2.4988 1.3532
H 0.8432 3.8682 -1.9625
C 0.0890 -2.5149 -0.0584
O -2.1618 0.8187 -1.5173
H -2.3542 -1.6009 -0.6038
H -2.4723 -1.5210 1.8416
C 0.7317 -0.0958 -0.2348
H -0.3546 -3.3026 -0.6668
O 1.5232 -0.2790 0.6769
SMILES: O=C(Nc1cnn[nH]1)[C@H]1CCC[C@H]1[N+](=O)[O-]

27
C8H11N5O3
C 0.6645 1.2413 0.7153
N -3.6826 -3.2626 -0.4170
N -2.7153 -2.3726 -0.7089
C -1.8746 -2.2213 0.3316
N -0.7756 -1.3738 0.3271
C -2.3638 -3.0648 1.2981
C 1.1094 2.6050 0.2040
H 0.2140 3.1426 -0.1105
H 2.0925 3.1459 -1.6767
H 2.9671 1.9723 -0.6942
C 1.9738 2.2914 -1.0150
H 1.8066 0.5791 -2.3937
C 1.2215 1.1334 -1.6641
H 1.6054 3.1868 0.9749
H 1.6303 -0.4368 -0.2405
O -1.0503 -0.5466 -1.7692
H -2.6553 -1.9007 -1.5965
H 0.3221 1.4909 -2.1649
N -3.4687 -3.6793 0.7953
H -1.9993 -3.2592 2.2898
C -0.4245 -0.5815 -0.7232
N 1.5102 0.7275 1.8571
H -0.2169 -1.3192 1.1688
H -0.3415 1.2361 1.1286
O 2.4694 1.3654 2.2353
O 1.1623 -0.3550 2.3261
C 0.8195 0.2556 -0.4778
SMILES: O=C(Nc1cnn[nH]1)[C@H]1CCC[C@@H]1[N+](=O)[O-]

36
C13H13FN6O3
H -3.5288 -0.1084 -0.2907
N 5.3313 -0.8951 -0.6019
N 7.0565 -2.3386 -0.3779
C -0.8736 -0.3488 -0.4756
H 7.3876 -0.3073 -0.7903
H -3.2306 0.2346 2.0035
C -3.9240 2.3040 1.7050
N -1.5411 -1.4849 -0.2459
C 3.4560 -2.5144 -0.2214
H 0.8996 -3.6164 0.0143
H -3.6565 2.3610 -1.6308
C -2.9813 1.1258 1.4331
F 1.2123 0.7828 -0.7136
H 5.8321 -3.9558 -0.0170
C 1.2164 -1.5110 -0.3464
N 2.6013 -1.4655 -0.3931
H 3.0362 -0.5701 -0.5740
C -3.8891 3.1050 0.4100
O 3.1450 -3.6657 0.0083
H -3.6150 2.9034 2.5586
H -4.7127 3.8164 0.3386
C -1.7082 0.8861 -0.6844
C 0.4379 -2.6545 -0.1307
H -2.1299 3.4534 -0.3696
C 0.5147 -0.3317 -0.5253
H -1.9611 1.4104 1.6949
H -4.9412 1.9475 1.8798
C -3.0963 0.8713 -0.1069
C 6.6748 -1.0914 -0.6103
O -2.6710 3.8335 0.3310
N -0.8927 -2.6259 -0.0834
C -3.9717 2.0126 -0.6483
H -5.0031 1.6693 -0.7256
C 4.8704 -2.1061 -0.3473
O -1.2264 1.8446 -1.2545
N 5.8823 -2.9704 -0.2123
SMILES: O=C(Nc1cnnc(C(=O)[C@H]2CC[C@@H](O)C2)c1F)c1ncn[nH]1

28
C11H5F3N6O2S
F 0.2811 -1.1828 3.5107
H -0.2500 1.4098 -4.0106
C -2.4742 2.6942 -1.6300
N -1.8459 1.4020 0.2794
C -0.7375 1.1245 -1.9157
H -0.3153 0.1086 0.2969
C 1.1253 -1.3835 0.1493
N -3.5333 2.9680 0.4597
C 1.4430 -1.4965 1.4955
H 3.1167 -3.5670 3.1620
H 1.4499 -2.3472 -1.7649
C -0.8489 1.6786 -3.1549
C -1.6882 1.7154 -1.0162
C 2.2440 -2.6003 1.8444
C 0.2683 0.0565 -1.6513
S -2.0600 2.8937 -3.2883
N 2.7030 -3.4974 0.9969
N 2.4004 -3.3807 -0.2961
C 1.0351 -0.5605 2.6053
H -4.0836 4.0863 -1.1659
N -2.7534 2.0236 0.9909
F 0.3289 0.4876 2.1638
O 0.9863 -0.3467 -2.5432
O 2.5731 -2.7695 3.1311
F 2.1026 -0.0673 3.2313
N 0.2939 -0.3826 -0.3507
C -3.4132 3.3117 -0.8201
C 1.6519 -2.3786 -0.7093
SMILES: O=C(Nc1cnnc(O)c1C(F)(F)F)c1csc2cnnnc12

33
C16H10F3N3O
N 3.5632 -2.3621 1.2304
C -3.0019 2.1691 2.6818
C -0.1050 -0.0683 1.8311
H 4.1739 -1.1338 -4.2573
C 4.1976 -1.7497 -2.2196
C 3.6696 -1.1018 -3.3025
C 2.3990 -1.6977 1.4405
O 0.3433 -0.3658 2.9178
C 3.5335 -1.7042 -0.9695
H -4.7341 2.6197 1.4883
H 2.0194 -1.7439 2.4454
C 2.4589 -0.3825 -3.1768
C -4.3069 1.0931 -0.6945
C -1.4056 0.6598 1.6877
H 2.0514 0.1303 -4.0363
C 1.7353 -1.0040 0.4493
H -3.3051 2.8005 3.5037
C 1.7981 -0.3250 -1.9775
C -3.8065 2.0701 1.5521
C -2.2147 0.5496 0.5592
N 0.5249 -0.3408 0.6391
C -1.8114 1.4599 2.7545
H 5.1209 -2.3080 -2.2739
F -4.9844 2.2127 -0.9615
F -3.6156 0.7703 -1.7943
N 4.1258 -2.3743 0.0608
H -1.9461 -0.1010 -0.2617
F -5.2110 0.1238 -0.5042
H 0.8792 0.2435 -1.9228
C -3.4104 1.2551 0.4984
C 2.3228 -0.9902 -0.8401
H -1.1790 1.5137 3.6287
H 0.1209 0.0819 -0.1764
SMILES: O=C(Nc1cnnc2ccccc12)c1cccc(C(F)(F)F)c1